**Computed geometry (gas phase, Å, at the energy minimum)**

41
C17H21ClOS
H 0.139 -3.714 2.456
H 1.131 2.257 -4.593
H 0.262 0.609 1.585
C -1.996 -1.081 4.309
H -0.479 -4.070 4.847
C 1.490 0.574 -0.185
C 1.410 2.458 -3.560
C -1.567 -2.226 4.966
H -2.591 -0.350 4.835
H -1.871 -0.152 0.428
C -0.800 -3.187 4.315
C -0.458 -2.987 2.987
C -0.929 -0.766 -1.391
Cl -1.992 -2.461 6.624
H -0.331 1.635 0.315
C -0.877 -1.844 2.302
H 1.679 -0.447 -0.524
H 1.516 2.568 -0.952
C -1.649 -0.897 2.976
O 0.208 -2.564 0.343
H -1.984 -0.001 2.475
H -0.831 2.277 -1.551
H 2.264 0.788 0.554
H 1.051 3.452 -3.289
H -1.553 -1.653 -1.519
C -0.472 -1.702 0.866
C -0.666 1.623 -2.409
C 0.120 0.662 0.504
H -2.501 0.591 -1.965
C -0.873 -0.453 0.100
H -1.057 2.169 -3.270
H 1.027 0.427 -3.037
C 3.149 1.497 -1.818
H 3.831 1.958 -1.107
H 3.455 0.462 -1.973
H 0.060 -1.064 -1.733
C 1.701 1.557 -1.337
H -1.586 -0.091 -3.287
S 3.220 2.395 -3.401
C 0.841 1.415 -2.601
C -1.487 0.335 -2.285

Structure: O=C(c1ccc(Cl)cc1)[C@@H]1CCC[C@H]2CSC[C@@H]2CC1